**Bonds broken and formed, calculated (gas phase, 298.15 K, bond dissociation enthalpies in kcal/mol, ±0.5 kcal/mol)**

OCCC=CS + hydrogen bromide (Br) -> OCCBr + C=CS: ΔH 6.0 kcal/mol
  broken: C-C in OCCC=CS 102.5, Br-H in hydrogen bromide (Br) 87.2
  formed: C-Br in OCCBr 72.4, C-H in C=CS 111.3

SC=COc1ccccc1 + water (O) -> OC(=CS)Oc1ccccc1 + hydrogen ([H][H]): ΔH 11.0 kcal/mol
  broken: C-H in SC=COc1ccccc1 109.3, O-H in water (O) 118.6
  formed: C-O in OC(=CS)Oc1ccccc1 112.8, H-H in hydrogen ([H][H]) 104.1

CC(=O)CC=C[N+](=O)[O-] + chloromethane (CCl) -> CCC(=O)CC=C[N+](=O)[O-] + hydrogen chloride (Cl): ΔH -7.7 kcal/mol
  broken: C-H in CC(=O)CC=C[N+](=O)[O-] 96.6, C-Cl in chloromethane (CCl) 83.6
  formed: C-C in CCC(=O)CC=C[N+](=O)[O-] 84.9, H-Cl in hydrogen chloride (Cl) 103.0

N#Cc1ccc(C=C[N+](=O)[O-])cc1 + hydrogen bromide (Br) -> N#Cc1ccc(C=CBr)cc1 + O=[NH+][O-]: ΔH 7.7 kcal/mol
  broken: C-N in N#Cc1ccc(C=C[N+](=O)[O-])cc1 70.3, Br-H in hydrogen bromide (Br) 87.2
  formed: C-Br in N#Cc1ccc(C=CBr)cc1 79.4, N-H in O=[NH+][O-] 70.4